# Computed bond dissociation enthalpy by substituent (gas phase, 298.15 K, ±0.5 kcal/mol)

substituent: molecule | product | bond dissociation enthalpy (kcal/mol)
vinyl: C=CC(Cc1ccc(Cl)cc1)C(=O)O | C=C[CH]Cc1ccc(Cl)cc1 + O=[C]O | 77.9
methylthio: CSC(Cc1ccc(Cl)cc1)C(=O)O | CS[CH]Cc1ccc(Cl)cc1 + O=[C]O | 85.2
acetoxy: CC(=O)OC(Cc1ccc(Cl)cc1)C(=O)O | CC(=O)O[CH]Cc1ccc(Cl)cc1 + O=[C]O | 89.6
difluoromethyl: O=C(O)C(Cc1ccc(Cl)cc1)C(F)F | O=[C]O + FC(F)[CH]Cc1ccc(Cl)cc1 | 91.7
H: O=C(O)CCc1ccc(Cl)cc1 | O=[C]O + [CH2]Cc1ccc(Cl)cc1 | 93.7

hydroxy: Oc1ccc(C(F)(F)F)[nH]1 | OC1=CC=C(C(F)(F)F)[N]1 + [H] | 82.1
methoxy: COc1ccc(C(F)(F)F)[nH]1 | COC1=CC=C(C(F)(F)F)[N]1 + [H] | 82.4
methylthio: CSc1ccc(C(F)(F)F)[nH]1 | CSC1=CC=C(C(F)(F)F)[N]1 + [H] | 86.5
vinyl: C=Cc1ccc(C(F)(F)F)[nH]1 | C=CC1=CC=C(C(F)(F)F)[N]1 + [H] | 89.7
bromo: FC(F)(F)c1ccc(Br)[nH]1 | FC(F)(F)C1=CC=C(Br)[N]1 + [H] | 92.2

isopropyl: CC(C)CCCS | CC(C)C[CH]CS + [H] | 97.7
hydroxymethyl: OCCCCS | OCC[CH]CS + [H] | 97.7
benzyl: SCCCCc1ccccc1 | SC[CH]CCc1ccccc1 + [H] | 97.8
carbamoyl: NC(=O)CCCS | NC(=O)C[CH]CS + [H] | 98.0
formyl: O=CCCCS | O=CC[CH]CS + [H] | 98.4